Isomers (calculated, isolated molecules, 298.15 K)

C13H16N2 (±0.2 kcal/mol)

isomer: relative enthalpy (kcal/mol)
C=C[C@@H](N/C=C/c1ccncc1)C1CC1: 0.0
C=C[C@@H](N/C=C\c1ccncc1)C1CC1: 0.4

C12H14FN (±0.2 kcal/mol)

C=C[C@@H](C)N/C=C/c1ccc(F)cc1: 0.2
C=C[C@@H](C)N/C=C\c1ccc(F)cc1: 0.0

C17H21NO4 (±0.3 kcal/mol)

O=Cc1cccc(C(=O)O)c1OC[C@@]12CCCN[C@@H]1CCC2: 0.1
O=Cc1cccc(C(=O)O)c1OC[C@@]12CCCN[C@H]1CCC2: 0.0

C11H18FN3O6 (±0.3 kcal/mol)

CC(=O)NCOC(=O)[C@@H]1CCCO[C@@H](NO)[C@@]1(F)C(N)=O: 1.6
CC(=O)NCOC(=O)[C@@H]1CCCO[C@@H](NO)[C@]1(F)C(N)=O: 0.0
CC(=O)NCOC(=O)[C@@H]1CCCO[C@H](NO)[C@]1(F)C(N)=O: 2.4
CC(=O)NCOC(=O)[C@@H]1CCCO[C@H](NO)[C@@]1(F)C(N)=O: 0.9

C5H9NO (±0.17 kcal/mol)

CO/C=C\C=C/N: 1.0
CO/C=C/C=C\N: 0.0
CO/C=C/C=C/N: 0.3
CO/C=C\C=C\N: 0.8

C12H6N2O (±0.7 kcal/mol)

N#Cc1ccc(-c2ccc(C#N)o2)cc1: 0.0
C#Cc1cc(-c2ccc(C#N)cc2)on1: 52.9

C17H15NO3S (±0.9 kcal/mol)

CO[C@@H]1S[C@H](C#Cc2cc3ccccc3cn2)C[C@H]1OC=O: 43.3
CC(=O)[C@@H](Oc1cccc(O)c1)c1cccc2c(C)nsc12: 0.0

C5H8ClNO2 (±0.19 kcal/mol)

NC(=O)/C=C\[C@@H](O)CCl: 0.2
NC(=O)/C=C/[C@@H](O)CCl: 0.0